Conformers of CC[C@@H]1CC[C@H]([C@@H](O)[C@@H]2CC[C@@](C#N)(C(F)(F)F)NC2)CCSC1, computed (gas phase, atoms numbered as in the SMILES, hydrogens last, from a machine-learned potential, ±0.4 kJ/mol)

| conformer | shape | energy above the lowest (kJ/mol) |
| --- | --- | --- |
| 1 | C1-C2-C3-C4 -63°; C5-C6-C7-O8 -67°; C6-C7-O8-H37 -163°; C6-C7-C9-C10 176°; C11-C12-C15-F16 176°; C7 on C9 equatorial; C13 on C12 axial; C15 on C12 equatorial | 0.0 |
| 2 | C1-C2-C3-C4 -63°; C5-C6-C7-O8 61°; C6-C7-O8-H37 -167°; C6-C7-C9-C10 -142°; C11-C12-C15-F16 176°; C7 on C9 equatorial; C13 on C12 axial; C15 on C12 equatorial | 13.3 |
| 3 | C1-C2-C3-C4 -64°; C5-C6-C7-O8 60°; C6-C7-O8-H37 -174°; C6-C7-C9-C10 85°; C11-C12-C15-F16 176°; C7 on C9 equatorial; C13 on C12 axial; C15 on C12 equatorial | 13.5 |
| 4 | C1-C2-C3-C4 -64°; C5-C6-C7-O8 159°; C6-C7-O8-H37 -164°; C6-C7-C9-C10 -166°; C11-C12-C15-F16 -65°; C7 on C9 equatorial; C13 on C12 axial; C15 on C12 equatorial | 14.3 |
| 5 | C1-C2-C3-C4 -175°; C5-C6-C7-O8 13°; C6-C7-O8-H37 -166°; C6-C7-C9-C10 -178°; C11-C12-C15-F16 -64°; C7 on C9 equatorial; C13 on C12 axial; C15 on C12 equatorial | 16.6 |